## Computed isomers (gas phase, 298.15 K)

### C10H4F3NO3 (±3 kJ/mol)

isomer                            ΔH relative to the lowest isomer listed (kJ/mol)
C#CC#Cc1nc(C(C)=O)oc1OC(F)(F)F    359
N#Cc1ccc(C(=O)C(=O)OC(F)(F)F)cc1  0

### C6H10F2N2O4S2 (±1.1 kJ/mol)

isomer                                          ΔH relative to the lowest isomer listed (kJ/mol)
NC(=O)[C@@]1(S(N)(=O)=O)S[C@H](F)[C@]1(F)CCO    24
NC(=O)[C@@]1(S(N)(=O)=O)S[C@H](F)[C@@]1(F)CCO   17
NC(=O)[C@@]1(S(N)(=O)=O)S[C@@H](F)[C@@]1(F)CCO  12
NC(=O)[C@@]1(S(N)(=O)=O)S[C@@H](F)[C@]1(F)CCO   0

### C10H16 (±0.8 kJ/mol)

isomer                          ΔH relative to the lowest isomer listed (kJ/mol)
C1C[C@@H]2CCC[C@@]23C[C@@H]3C1  138
C1C[C@@H]2CCC[C@]23C[C@@H]3C1   25
C1C[C@@H]2CCC[C@@]23C[C@H]3C1   0

### C12H20N3OP (±1.1 kJ/mol)

isomer                                    ΔH relative to the lowest isomer listed (kJ/mol)
CP(C)NN[C@@H]1CC[C@@H]1[C@@H](O)c1ccncc1  7
CP(C)NN[C@@H]1CC[C@H]1[C@H](O)c1ccncc1    5
CP(C)NN[C@@H]1CC[C@@H]1[C@H](O)c1ccncc1   4
CP(C)NN[C@@H]1CC[C@H]1[C@@H](O)c1ccncc1   0